# Calculated conformers of C#CC/C=C/C=C\C=C/CCO (gas phase, atoms numbered as in the SMILES, hydrogens last, from a machine-learned potential, ±0.004 eV)

conformer,shape,energy above the lowest (eV)
1,C2-C3-C4-C5 1°; C4-C5-C6-C7 -179°; C6-C7-C8-C9 179°; C8-C9-C10-C11 98°; C9-C10-C11-O12 -64°,0.000
2,C2-C3-C4-C5 123°; C4-C5-C6-C7 180°; C6-C7-C8-C9 178°; C8-C9-C10-C11 97°; C9-C10-C11-O12 -65°,0.036
3,C2-C3-C4-C5 1°; C4-C5-C6-C7 -179°; C6-C7-C8-C9 -177°; C8-C9-C10-C11 -97°; C9-C10-C11-O12 71°,0.096
4,C2-C3-C4-C5 122°; C4-C5-C6-C7 178°; C6-C7-C8-C9 -179°; C8-C9-C10-C11 118°; C9-C10-C11-O12 63°,0.108
5,C2-C3-C4-C5 122°; C4-C5-C6-C7 179°; C6-C7-C8-C9 -179°; C8-C9-C10-C11 128°; C9-C10-C11-O12 61°,0.120